# Computed bonds broken and formed (gas phase, 298.15 K, bond dissociation enthalpies in kJ/mol, from a machine-learned potential, ±2 kJ/mol)

NC(=O)c1csc(Cl)n1 + [H][H] -> N + O=Cc1csc(Cl)n1
Broken: N-C in NC(=O)c1csc(Cl)n1 436, H-H in [H][H] 435
Formed: N-H in N 449, C-H in O=Cc1csc(Cl)n1 388
ΔH = 871 - 837 = 34 kJ/mol